Torsional profiles, calculated (isolated molecules, the rest relaxed at each angle, atoms numbered as in the SMILES, hydrogens last, from a machine-learned potential, ±0.4 kJ/mol)

CS/C=C/Br

| C1-S2-C3-C4 angle (degrees) | relative energy (kJ/mol) |
| --- | --- |
| 0 | 0 |
| 60 | 15 |
| 120 | 7 |
| 180 | 8 |
| 240 | 7 |
| 300 | 15 |

CC(C)[C@@H]1C[C@@H]1C#N

| C1-C2-C4-C5 angle (degrees) | relative energy (kJ/mol) |
| --- | --- |
| 0 | 12 |
| 60 | 19 |
| 120 | 18 |
| 180 | 18 |
| 240 | 16 |
| 300 | 5 |

COC(=O)C1(C)OCCO1

| C1-O2-C3-O4 angle (degrees) | relative energy (kJ/mol) |
| --- | --- |
| 0 | 0 |
| 60 | 33 |
| 120 | 48 |
| 180 | 39 |
| 240 | 48 |
| 300 | 33 |

C#CCc1cccc(C#C)c1

| C2-C3-C4-C5 angle (degrees) | relative energy (kJ/mol) |
| --- | --- |
| 0 | 0 |
| 60 | 2 |
| 120 | 2 |
| 180 | 0 |
| 240 | 2 |
| 300 | 2 |

C1C[C@@H]([C@@H]2CO2)O1

| C2-C3-C4-C5 angle (degrees) | relative energy (kJ/mol) |
| --- | --- |
| 0 | 12 |
| 60 | 14 |
| 120 | 0 |
| 180 | 30 |
| 240 | 10 |
| 300 | 14 |